Proton affinities of COc1ccc(C=O)o1, calculated (isolated molecules, 298.15 K, ±2 kJ/mol)

ion formed: atom; proton affinity (kJ/mol)
COc1ccc(C=[OH+])o1: O; 906
C[OH+]c1ccc(C=O)o1: O; 717